# Electron affinities of radicals, calculated (isolated molecules, 298.15 K, ±0.02 eV)

| radical | anion | electron affinity (eV) |
| --- | --- | --- |
| CC([O])CS(C)(=O)=O | CC([O-])CS(C)(=O)=O | 2.839 |
| CC(O)[CH]S(C)(=O)=O | CC(O)[CH-]S(C)(=O)=O | 2.357 |
| [CH2]S(=O)(=O)CC(C)O | [CH2-]S(=O)(=O)CC(C)O | 2.551 |
| CC(C)CC([O])CCl | CC(C)CC([O-])CCl | 2.467 |